## Geometry and vibrations of C#CC/C=C/OCC(=C)c1ccc(C)cc1, C15H16O (calculated, gas phase, Å, at the energy minimum)

Frequencies (harmonic, cm-1): 19, 24, 32, 39, 89, 98, 104, 148, 172, 212, 218, 259, 314, 320, 331, 345, 351, 414, 430, 487, 514, 558, 626, 644, 653, 658, 686, 699, 749, 752, 784, 828, 841, 855, 887, 933, 957, 968, 975, 980, 989, 1003, 1009, 1040, 1042, 1064, 1073, 1137, 1139, 1209, 1223, 1242, 1246, 1264, 1305, 1310, 1338, 1344, 1355, 1379, 1413, 1417, 1437, 1457, 1484, 1496, 1501, 1518, 1556, 1611, 1663, 1684, 1712, 2179, 3011, 3032, 3038, 3061, 3063, 3104, 3127, 3152, 3170, 3173, 3192, 3198, 3206, 3210, 3242, 3463
Zero-point energy: 166.2 kcal/mol
Entropy at 298.15 K (vibrations below 60 cm^-1 counted as 60): 542.3 J/(mol K)
Rotational constants (GHz): 1.035, 0.209, 0.182

32
C15H16O
C -1.81 -5.80 0.11
C -1.29 -5.20 -0.80
C -0.66 -4.46 -1.89
C -0.68 -2.97 -1.73
C -1.26 -2.35 -0.70
O -1.33 -1.01 -0.47
C -0.72 -0.18 -1.45
C -0.86 1.25 -1.02
C -1.79 2.01 -1.60
C 0.05 1.76 0.02
C 0.60 0.91 0.98
C 1.44 1.40 1.97
C 1.78 2.74 2.03
C 2.67 3.28 3.12
C 1.26 3.59 1.06
C 0.41 3.11 0.07
H -2.27 -6.33 0.90
H 0.38 -4.80 -1.98
H -1.15 -4.74 -2.82
H -0.20 -2.41 -2.53
H -1.74 -2.90 0.09
H -1.21 -0.34 -2.41
H 0.33 -0.46 -1.55
H -2.43 1.61 -2.38
H -1.96 3.04 -1.31
H 0.34 -0.14 0.98
H 1.85 0.71 2.71
H 3.27 2.48 3.56
H 3.34 4.04 2.74
H 2.08 3.72 3.92
H 1.52 4.64 1.07
H 0.04 3.79 -0.69